Computed bond lengths and angles (isolated molecules, atoms numbered as in the SMILES, hydrogens last)

CC[C@@H](C[SiH3])N=O:

bond    length (Å)
C1-C2   1.523
C2-C3   1.521
C3-C4   1.527
C4-Si5  1.876
C3-N6   1.492
N6=O7   1.207

angle      value (degrees)
C1-C2-C3   112.6
C2-C3-C4   113.7
C2-C3-N6   107.2
C4-C3-N6   105.5
C3-C4-Si5  114.5
C3-N6-O7   113.8

CC[C@@H](N=O)C(F)(F)F:

bond   length (Å)
C1-C2  1.521
C2-C3  1.526
C3-N4  1.494
N4=O5  1.205
C3-C6  1.513
C6-F7  1.332
C6-F8  1.336
C6-F9  1.338

angle     value (degrees)
C1-C2-C3  112.3
C2-C3-N4  107.7
C2-C3-C6  112.0
N4-C3-C6  107.3
C3-N4-O5  112.6
C3-C6-F7  112.5
C3-C6-F8  111.0
C3-C6-F9  110.4
F7-C6-F8  107.7
F7-C6-F9  107.6
F8-C6-F9  107.5

CC[C@@H](N=O)C1CC1:

bond   length (Å)
C1-C2  1.522
C2-C3  1.521
C3-N4  1.489
N4=O5  1.208
C3-C6  1.504
C6-C7  1.502
C7-C8  1.504
C8-C6  1.501

angle     value (degrees)
C1-C2-C3  112.8
C2-C3-N4  107.9
C2-C3-C6  112.7
N4-C3-C6  106.2
C3-N4-O5  113.8
C3-C6-C7  118.4
C3-C6-C8  118.9
C7-C6-C8  60.1
C6-C7-C8  59.9
C7-C8-C6  60.0

CC[C@@H](N=O)OC:

bond   length (Å)
C1-C2  1.520
C2-C3  1.517
C3-N4  1.507
N4=O5  1.204
C3-O6  1.380
O6-C7  1.418

angle     value (degrees)
C1-C2-C3  111.9
C2-C3-N4  106.0
C2-C3-O6  109.8
N4-C3-O6  114.8
C3-N4-O5  113.9
C3-O6-C7  114.0

CCC[C@@H](COC)N=O:

bond   length (Å)
C1-C2  1.522
C2-C3  1.523
C3-C4  1.514
C4-C5  1.516
C5-O6  1.407
O6-C7  1.409
C4-N8  1.503
N8=O9  1.204

angle     value (degrees)
C1-C2-C3  111.6
C2-C3-C4  112.9
C3-C4-C5  115.1
C3-C4-N8  114.5
C5-C4-N8  105.6
C4-C5-O6  108.4
C5-O6-C7  111.5
C4-N8-O9  114.5